## Tautomeric equilibria, calculated (gas phase, 298.15 K, ±1.7 to 4 kJ/mol)

| tautomer A | tautomer B | ΔH (A to B) (kJ/mol) | ΔG (A to B) (kJ/mol) |
| --- | --- | --- | --- |
| CP(C)C1(C(F)(F)F)OCCC(Sc2c[nH]nc2F)CO1 | CP(C)C1(C(F)(F)F)OCCC(Sc2cn[nH]c2F)CO1 | 15 | 15 |
| O=[N+]([O-])c1ccc2[nH]c(F)nc2c1 | O=[N+]([O-])c1ccc2nc(F)[nH]c2c1 | -1 | -1 |
| COc1ccc2[nH]c(=S)[nH]c2c1 | COc1ccc2nc(S)[nH]c2c1 | 35 | 32 |
| COc1ccc2[nH]c(S)nc2c1 | COc1ccc2nc(S)[nH]c2c1 | 1 | 1 |
| CN(CCN)C(O)=CBr | CN(CCN)C(=O)CBr | -90 | -90 |
| C=COC(C=CC1CCC1)=C(O)OC | C=COC(C=CC1CCC1)C(=O)OC | -83 | -79 |
| C=C(O)c1ncc(OC)cn1 | COc1cnc(C(C)=O)nc1 | -19 | -22 |